**Computed isomers of C12H11FN2O7S (gas phase, 298.15 K, ±0.3 kcal/mol)**

| isomer | ΔH relative to the lowest isomer listed (kcal/mol) |
| --- | --- |
| O=C(OCC(=O)n1cccc1)[C@@H]1CSO[C@@]1(C(=O)CF)[N+](=O)[O-] | 0.0 |
| O=C(OCC(=O)n1cccc1)[C@@H]1CSO[C@]1(C(=O)CF)[N+](=O)[O-] | 3.3 |